Tautomeric equilibria, calculated (gas phase, 298.15 K, machine-learned potential, ±0.5 kcal/mol):

tautomer A              tautomer B            ΔH (A to B) (kcal/mol)  ΔG (A to B) (kcal/mol)
C#Cc1cccc(C(=N)O)n1     C#Cc1cccc(C(N)=O)n1   -11.7                   -12.3
COCC(O)=NCC(F)(F)F      COCC(=O)NCC(F)(F)F    -13.5                   -13.6
COC=C(O)NCC(F)(F)F      COCC(=O)NCC(F)(F)F    -26.3                   -26.7
COC1=C(O)CCC(C(=N)O)C1  COC1CC(C(N)=O)CCC1=O  -18.1                   -18.8
COC1CC(=C(N)O)CC=C1O    COC1CC(C(N)=O)CCC1=O  -31.2                   -31.8
COC1CC(=C(N)O)CCC1=O    COC1CC(C(N)=O)CCC1=O  -23.8                   -24.1
COC1CC(C(N)=O)CC=C1O    COC1CC(C(N)=O)CCC1=O  -8.7                    -8.8
FC1=CC(F)C(=S)C=N1      Fc1cc(F)c(S)cn1       -35.2                   -35.6
OCCCC(S)=NO             O=NC(S)CCCO           22.2                    21.2
OCCC=C(S)NO             O=NC(S)CCCO           4.7                     4.3
OCCCC(=S)NO             O=NC(S)CCCO           22.8                    21.3
OCN=C(O)CC(F)(F)F       O=C(CC(F)(F)F)NCO     -13.6                   -13.8
OCNC(O)=CC(F)(F)F       O=C(CC(F)(F)F)NCO     -21.5                   -21.5
O=NCC1CNCN1             ON=CC1CNCN1           -16.1                   -15.7